Geometry and vibrations, computed (isolated molecules, Å, at the energy minimum)

**NCc1ccnc(-c2ccc(N)cc2)n1, C11H12N4**

Vibrational wavenumbers, cm⁻¹: 29, 42, 69, 105, 149, 166, 224, 290, 305, 306, 322, 354, 396, 418, 449, 474, 509, 566, 584, 613, 650, 679, 726, 746, 812, 829, 833, 841, 860, 877, 909, 951, 978, 992, 1004, 1006, 1032, 1087, 1106, 1120, 1125, 1143, 1167, 1194, 1225, 1264, 1311, 1316, 1348, 1356, 1379, 1400, 1428, 1458, 1484, 1491, 1563, 1608, 1614, 1636, 1654, 1671, 1672, 3051, 3102, 3168, 3173, 3174, 3208, 3214, 3216, 3497, 3573, 3579, 3678
Zero-point energy: 138.0 kcal/mol
Entropy at 298.15 K (vibrations below 60 cm^-1 counted as 60): 475.0 J/(mol K)
Rotational constants (GHz): 1.383, 0.316, 0.261

27
NCc1ccnc(-c2ccc(N)cc2)n1
C -0.6761 0.8991 -3.4776
H 1.1596 2.0016 2.6856
C 0.3428 0.9615 -1.2882
N -0.7944 -1.9312 0.6929
H -0.1294 2.0483 -5.0597
H -1.7292 -1.6915 -1.5520
C -0.6316 -2.4327 1.9126
C -1.3655 -0.2568 -3.1014
N -0.8854 1.4742 -4.7275
H 0.2661 1.6653 3.9919
H 1.0103 1.4290 -0.5798
H 2.6119 0.1528 3.1384
C 0.1819 1.5012 -2.5529
H 0.7212 2.3971 -2.8323
H -1.1323 -3.3717 2.1146
N 0.5767 -0.0866 1.3119
H 0.2453 -2.2271 3.8749
C -1.1983 -0.7955 -1.8369
C 1.5797 0.1958 3.4893
C 0.1296 -1.8048 2.8878
C -0.3448 -0.1938 -0.9091
C -0.1762 -0.7667 0.4385
N 1.2019 1.5968 3.6127
C 0.7292 -0.6034 2.5324
H 1.5547 -0.2678 4.4747
H -1.2116 0.8380 -5.4346
H -2.0363 -0.7309 -3.8063

**NCc1nccc(Br)n1, C5H6BrN3**

Vibrational wavenumbers, cm⁻¹: 24, 131, 155, 170, 266, 307, 318, 421, 450, 561, 645, 691, 769, 842, 852, 913, 938, 1003, 1006, 1103, 1141, 1172, 1189, 1210, 1285, 1376, 1397, 1404, 1462, 1484, 1588, 1605, 1678, 3045, 3121, 3183, 3238, 3506, 3586
Zero-point energy: 70.4 kcal/mol
Entropy at 298.15 K (vibrations below 60 cm^-1 counted as 60): 389.8 J/(mol K)
Rotational constants (GHz): 2.036, 0.675, 0.513

15
NCc1nccc(Br)n1
H 0.6190 -0.1444 -2.6785
H -0.0216 1.3349 -2.5706
C -0.4259 -0.0671 -0.2189
N -0.2589 0.3588 -2.6894
Br 3.3074 -0.6312 1.0961
H 1.2245 -0.0865 3.1553
C -0.6119 0.1380 2.0306
C -1.0807 -0.0855 -1.5805
N -1.2096 0.1516 0.8364
H -1.2465 0.3152 2.8891
H -1.4006 -1.1122 -1.7727
N 0.8944 -0.3010 -0.1788
C 1.4495 -0.3034 1.0139
H -1.9849 0.5159 -1.5221
C 0.7459 -0.0831 2.1899

**NCc1nccc(C=O)n1, C6H7N3O**

Vibrational wavenumbers, cm⁻¹: 19, 93, 153, 175, 218, 245, 294, 363, 427, 489, 543, 642, 674, 775, 797, 862, 899, 914, 946, 1010, 1014, 1022, 1097, 1138, 1181, 1207, 1288, 1311, 1350, 1378, 1393, 1442, 1474, 1488, 1613, 1620, 1677, 1767, 2991, 3044, 3121, 3182, 3227, 3505, 3587
Zero-point energy: 82.4 kcal/mol
Entropy at 298.15 K (vibrations below 60 cm^-1 counted as 60): 393.6 J/(mol K)
Rotational constants (GHz): 3.470, 0.796, 0.661

17
NCc1nccc(C=O)n1
H 0.4991 -0.7087 3.2991
N 0.3069 0.1931 0.9390
C 0.8524 1.8770 -0.7294
H 0.5728 1.6747 -2.7230
H 0.1500 2.6989 -0.5728
O -0.6611 -2.3625 3.1480
H 1.6802 2.0392 -0.0431
C -0.1487 -1.3661 2.6996
C -1.1372 -1.6342 0.4045
H 2.0525 1.2399 -2.2382
H -1.6448 -2.5334 0.7177
C 0.1512 0.6018 -0.3241
N -0.5943 -0.0076 -1.2510
C -0.3396 -0.9210 1.2866
N 1.3271 1.9312 -2.0995
C -1.2315 -1.1188 -0.8785
H -1.8350 -1.6036 -1.6348